## Computed conformers (gas phase, atoms numbered as in the SMILES, hydrogens last, ±0.004 eV)

### O=C(N[C@@]12OCC[C@H]1CCS2)c1ccccc1

conformer	shape	ΔE (eV)
1	O1-C2-N3-C4 14°; C2-N3-C4-O5 166°; O1-C2-C12-C13 -22°	0.000
2	O1-C2-N3-C4 -6°; C2-N3-C4-O5 72°; O1-C2-C12-C13 -155°	0.091
3	O1-C2-N3-C4 4°; C2-N3-C4-O5 67°; O1-C2-C12-C13 156°	0.105
4	O1-C2-N3-C4 155°; C2-N3-C4-O5 97°; O1-C2-C12-C13 146°	0.121

### CN(C[C@@H]1CO1)C(=O)CF

conformer	shape	ΔE (eV)
1	C1-N2-C3-C4 89°; N2-C3-C4-C5 28°; C1-N2-C7-O8 -175°; N2-C7-C9-F10 49°	0.000
2	C1-N2-C3-C4 85°; N2-C3-C4-C5 24°; C1-N2-C7-O8 178°; N2-C7-C9-F10 -53°	0.014
3	C1-N2-C3-C4 78°; N2-C3-C4-C5 -96°; C1-N2-C7-O8 3°; N2-C7-C9-F10 46°	0.053
4	C1-N2-C3-C4 81°; N2-C3-C4-C5 28°; C1-N2-C7-O8 -174°; N2-C7-C9-F10 -176°	0.067
5	C1-N2-C3-C4 -75°; N2-C3-C4-C5 145°; C1-N2-C7-O8 168°; N2-C7-C9-F10 -178°	0.068